**Conformers, computed (isolated molecules, atoms numbered as in the SMILES, hydrogens last, from a machine-learned potential, ±0.1 kcal/mol)**

C=C[C@H]1Oc2snc(O)c2[C@@H]1C(=O)O

| conformer | shape | energy above the lowest (kcal/mol) |
| --- | --- | --- |
| 1 | C1-C2-C3-O4 121°; N7-C8-O9-H19 0°; C10-C11-C12-O13 -103°; C11-C12-O14-H21 -177° | 0.00 |
| 2 | C1-C2-C3-O4 124°; N7-C8-O9-H19 -165°; C10-C11-C12-O13 42°; C11-C12-O14-H21 -178°; hydrogen bond O9-H···O13 1.98 Å | 0.78 |
| 3 | C1-C2-C3-O4 -5°; N7-C8-O9-H19 -165°; C10-C11-C12-O13 37°; C11-C12-O14-H21 -178°; hydrogen bond O9-H···O13 1.99 Å | 0.79 |
| 4 | C1-C2-C3-O4 -7°; N7-C8-O9-H19 -3°; C10-C11-C12-O13 -136°; C11-C12-O14-H21 -7° | 0.90 |
| 5 | C1-C2-C3-O4 -6°; N7-C8-O9-H19 -169°; C10-C11-C12-O13 -123°; C11-C12-O14-H21 179° | 1.48 |

C=C[C@H]1S[C@H](CSc2ccc(/C=N\O)nc2)CC[C@H]1C

| conformer | shape | energy above the lowest (kcal/mol) |
| --- | --- | --- |
| 1 | C1-C2-C3-S4 3°; S4-C5-C6-S7 60°; C5-C6-S7-C8 -83°; C6-S7-C8-C9 130°; C10-C11-C12-N13 -176°; C2 on C3 equatorial; C6 on C5 axial; C20 on C19 axial; hydrogen bond O14-H···N15 1.74 Å | 0.00 |
| 2 | C1-C2-C3-S4 -113°; S4-C5-C6-S7 163°; C5-C6-S7-C8 -68°; C6-S7-C8-C9 -12°; C10-C11-C12-N13 4°; C2 on C3 axial; C6 on C5 equatorial; C20 on C19 equatorial | 0.91 |
| 3 | C1-C2-C3-S4 0°; S4-C5-C6-S7 171°; C5-C6-S7-C8 -66°; C6-S7-C8-C9 158°; C10-C11-C12-N13 -2°; C2 on C3 equatorial; C6 on C5 axial; C20 on C19 axial | 1.35 |
| 4 | C1-C2-C3-S4 118°; S4-C5-C6-S7 -65°; C5-C6-S7-C8 89°; C6-S7-C8-C9 -124°; C10-C11-C12-N13 2°; C2 on C3 axial; C6 on C5 equatorial; C20 on C19 equatorial | 1.51 |
| 5 | C1-C2-C3-S4 -142°; S4-C5-C6-S7 174°; C5-C6-S7-C8 91°; C6-S7-C8-C9 59°; C10-C11-C12-N13 -180°; C2 on C3 equatorial; C6 on C5 axial; C20 on C19 axial; hydrogen bond O14-H···N15 1.75 Å | 1.71 |

C=C[C@H]1S[C@@H](CSc2ccc(/C=N/O)nc2)CC[C@H]1C

| conformer | shape | energy above the lowest (kcal/mol) |
| --- | --- | --- |
| 1 | C1-C2-C3-S4 120°; S4-C5-C6-S7 -172°; C5-C6-S7-C8 -85°; C6-S7-C8-C9 -51°; C10-C11-C12-N13 2°; C2 on C3 equatorial; C6 on C5 equatorial; C20 on C19 axial | 0.00 |
| 2 | C1-C2-C3-S4 0°; S4-C5-C6-S7 -171°; C5-C6-S7-C8 -89°; C6-S7-C8-C9 -54°; C10-C11-C12-N13 0°; C2 on C3 equatorial; C6 on C5 equatorial; C20 on C19 axial | 0.30 |
| 3 | C1-C2-C3-S4 -142°; S4-C5-C6-S7 -56°; C5-C6-S7-C8 -57°; C6-S7-C8-C9 -83°; C10-C11-C12-N13 0°; C2 on C3 equatorial; C6 on C5 equatorial; C20 on C19 axial | 0.96 |
| 4 | C1-C2-C3-S4 -140°; S4-C5-C6-S7 -172°; C5-C6-S7-C8 -85°; C6-S7-C8-C9 -51°; C10-C11-C12-N13 2°; C2 on C3 equatorial; C6 on C5 equatorial; C20 on C19 axial | 1.40 |
| 5 | C1-C2-C3-S4 -124°; S4-C5-C6-S7 -176°; C5-C6-S7-C8 -92°; C6-S7-C8-C9 -58°; C10-C11-C12-N13 1°; C2 on C3 axial; C6 on C5 axial; C20 on C19 equatorial | 1.66 |

C=C[C@H]1S[C@H](NC(=O)[C@H]2Nc3nn[nH]c32)O[C@H]1CNN

| conformer | shape | energy above the lowest (kcal/mol) |
| --- | --- | --- |
| 1 | C1-C2-C3-S4 122°; S4-C5-N6-C7 148°; C5-N6-C7-O8 0°; N6-C7-C9-N10 3°; O16-C17-C18-N19 -175° | 0.00 |
| 2 | C1-C2-C3-S4 119°; S4-C5-N6-C7 150°; C5-N6-C7-O8 2°; N6-C7-C9-N10 2°; O16-C17-C18-N19 -72°; hydrogen bond N20-H···O16 2.15 Å | 0.14 |
| 3 | C1-C2-C3-S4 -13°; S4-C5-N6-C7 139°; C5-N6-C7-O8 3°; N6-C7-C9-N10 -1°; O16-C17-C18-N19 178° | 1.21 |
| 4 | C1-C2-C3-S4 -11°; S4-C5-N6-C7 142°; C5-N6-C7-O8 3°; N6-C7-C9-N10 0°; O16-C17-C18-N19 178° | 1.38 |
| 5 | C1-C2-C3-S4 118°; S4-C5-N6-C7 148°; C5-N6-C7-O8 4°; N6-C7-C9-N10 2°; O16-C17-C18-N19 46° | 1.63 |